# Reaction energies, computed (isolated molecules, 298.15 K, from a machine-learned potential, ±0.8 kcal/mol)

| reaction | type | reaction enthalpy (kcal/mol) |
| --- | --- | --- |
| O=[N+]([O-])CCC(CCl)[N+](=O)[O-] + hydrogen chloride, Cl -> CC(CC[N+](=O)[O-])[N+](=O)[O-] + chlorine, ClCl | reverse of the chlorination of a saturated carbon | 25.5 |
| CC(Cl)(CC[N+](=O)[O-])[N+](=O)[O-] + hydrogen chloride, Cl -> CC(CC[N+](=O)[O-])[N+](=O)[O-] + chlorine, ClCl | reverse of the chlorination of a saturated carbon | 25.0 |
| CC(CCc1ccccc1Cl)N[N+](=O)[O-] + hydrogen chloride, Cl -> CC(CCc1ccccc1)N[N+](=O)[O-] + chlorine, ClCl | reverse of the chlorination of the aromatic ring | 29.8 |
| CC(N[N+](=O)[O-])C(Cl)Cc1ccccc1 + hydrogen chloride, Cl -> CC(CCc1ccccc1)N[N+](=O)[O-] + chlorine, ClCl | reverse of the chlorination of a saturated carbon | 30.0 |
| CC(CCc1ccccc1Cl)OO + hydrogen chloride, Cl -> CC(CCc1ccccc1)OO + chlorine, ClCl | reverse of the chlorination of the aromatic ring | 30.2 |
| CC(CCc1ccccc1[N+](=O)[O-])OO + water, O -> CC(CCc1ccccc1)OO + nitric acid, O[N+](=O)[O-] | reverse of the nitration of the aromatic ring with nitric acid | 29.7 |